Calculated enthalpies of isomers of C10H14O4 (gas phase, 298.15 K, ±0.03 eV):

isomer: relative enthalpy (eV)
- C=C[C@H](CC(=O)O)C[C@@H](C=C)C(=O)O: 0.000
- CC(=O)O[C@H]1COC(=O)[C@@H]1C1CCC1: 0.136
- C=C[C@H](C[C@@H](C=C)C(=O)O)OC(C)=O: 0.240
- COC(=O)[C@H]1C(=O)OC[C@@H]1C1CCC1: 0.385
- C=C[C@H](OC(=O)CC(=O)OC)C(=C)C: 0.777